## Reaction energies (computed, gas phase, 298.15 K, from a machine-learned potential, ±0.7 kcal/mol)

reaction	ΔH (kcal/mol)
C#Cc1cc(Br)n[nH]1 + ClCl = C#Cc1[nH]nc(Br)c1Cl + Cl	-24.9
C#Cc1cc(C(=O)OC)[nH]n1 + ClCl = C#Cc1n[nH]c(C(=O)OC)c1Cl + Cl	-24.2